Proton affinities (calculated, gas phase, 298.15 K, ±0.6 kcal/mol)

**CC(=O)NCc1cccc(C(=O)OO)c1**

| ion formed | atom | proton affinity (kcal/mol) |
| --- | --- | --- |
| CC(=[OH+])NCc1cccc(C(=O)OO)c1 | O | 211.4 |
| CC(=O)NCc1cccc(C(=[OH+])OO)c1 | O | 201.9 |

**CC(=O)NCc1cccc(C(C)=O)c1**

| ion formed | atom | proton affinity (kcal/mol) |
| --- | --- | --- |
| CC(=O)c1cccc(CNC(C)=[OH+])c1 | O | 215.8 |
| CC(=O)NCc1cccc(C(C)=[OH+])c1 | O | 212.3 |